**Bonds broken and formed, calculated (gas phase, 298.15 K, bond dissociation enthalpies in kcal/mol, from a machine-learned potential, ±0.6 kcal/mol)**

CC(=O)Nc1nc(C(F)(F)F)cs1 + hydrogen fluoride (F) → CC(=O)Nc1nc(F)cs1 + fluoroform (FC(F)F)
Broken: C-C in CC(=O)Nc1nc(C(F)(F)F)cs1 111.9, F-H in hydrogen fluoride (F) 136.3
Formed: C-F in CC(=O)Nc1nc(F)cs1 127.6, C-H in fluoroform (FC(F)F) 106.6
ΔH = 248.2 - 234.2 = 14.0 kcal/mol